Proton affinities, computed (isolated molecules, 298.15 K, ±0.4 kcal/mol):

CC=C=CC#N

ion formed     atom  proton affinity (kcal/mol)
CC=C=CC#[NH+]  N     194.3

CC=C=CC(=O)O

ion formed        atom  proton affinity (kcal/mol)
CC=C=CC(O)=[OH+]  O     200.2

CC=C=CC(=O)OC

ion formed         atom  proton affinity (kcal/mol)
CC=C=CC(=[OH+])OC  O     206.4
CC=C=CC(=O)[OH+]C  O     184.5